Calculated conformers (isolated molecules, atoms numbered as in the SMILES, hydrogens last, ±0.1 kcal/mol):

C[C@@H]([C@@H]1C[C@@H]([N+](=O)[O-])CNCS1)[C@@]1(S(N)(=O)=O)CCCCCCO1:

| conformer | shape | relative energy (kcal/mol) |
| --- | --- | --- |
| 1 | C1-C2-C3-C4 38°; C4-C5-N6-O7 44°; C1-C2-C13-S14 152°; C2-C13-S14-N15 -65°; C13-S14-N15-H38 77° | 0.00 |
| 2 | C1-C2-C3-C4 40°; C4-C5-N6-O7 70°; C1-C2-C13-S14 148°; C2-C13-S14-N15 172°; C13-S14-N15-H38 -112° | 1.10 |
| 3 | C1-C2-C3-C4 65°; C4-C5-N6-O7 -154°; C1-C2-C13-S14 -58°; C2-C13-S14-N15 -88°; C13-S14-N15-H38 116° | 1.51 |
| 4 | C1-C2-C3-C4 18°; C4-C5-N6-O7 89°; C1-C2-C13-S14 -62°; C2-C13-S14-N15 66°; C13-S14-N15-H38 -112° | 2.72 |
| 5 | C1-C2-C3-C4 -49°; C4-C5-N6-O7 73°; C1-C2-C13-S14 -78°; C2-C13-S14-N15 51°; C13-S14-N15-H38 -115° | 3.36 |

C[C@@H]([C@@H]1C[C@@H]([N+](=O)[O-])CNCS1)[C@]1(S(N)(=O)=O)CCCCCCO1:

| conformer | shape | relative energy (kcal/mol) |
| --- | --- | --- |
| 1 | C1-C2-C3-C4 -158°; C4-C5-N6-O7 -117°; C1-C2-C13-S14 87°; C2-C13-S14-N15 67°; C13-S14-N15-H38 -131° | 0.00 |
| 2 | C1-C2-C3-C4 65°; C4-C5-N6-O7 73°; C1-C2-C13-S14 98°; C2-C13-S14-N15 -52°; C13-S14-N15-H38 -125° | 0.67 |
| 3 | C1-C2-C3-C4 -154°; C4-C5-N6-O7 -133°; C1-C2-C13-S14 87°; C2-C13-S14-N15 69°; C13-S14-N15-H38 110°; hydrogen bond N10-H···O8 2.27 Å | 1.36 |
| 4 | C1-C2-C3-C4 55°; C4-C5-N6-O7 144°; C1-C2-C13-S14 80°; C2-C13-S14-N15 58°; C13-S14-N15-H38 -132° | 1.66 |
| 5 | C1-C2-C3-C4 60°; C4-C5-N6-O7 83°; C1-C2-C13-S14 180°; C2-C13-S14-N15 -47°; C13-S14-N15-H38 -130° | 2.57 |

C[C@@H]([C@H]1C[C@@H]([N+](=O)[O-])CNCS1)[C@@]1(S(N)(=O)=O)CCCCCCO1:

| conformer | shape | relative energy (kcal/mol) |
| --- | --- | --- |
| 1 | C1-C2-C3-C4 52°; C4-C5-N6-O7 74°; C1-C2-C13-S14 -73°; C2-C13-S14-N15 -83°; C13-S14-N15-H38 -81° | 0.00 |
| 2 | C1-C2-C3-C4 -175°; C4-C5-N6-O7 56°; C1-C2-C13-S14 -76°; C2-C13-S14-N15 -71°; C13-S14-N15-H38 135° | 2.12 |
| 3 | C1-C2-C3-C4 -73°; C4-C5-N6-O7 38°; C1-C2-C13-S14 94°; C2-C13-S14-N15 70°; C13-S14-N15-H38 111° | 2.20 |
| 4 | C1-C2-C3-C4 -171°; C4-C5-N6-O7 69°; C1-C2-C13-S14 -82°; C2-C13-S14-N15 166°; C13-S14-N15-H38 125° | 2.64 |
| 5 | C1-C2-C3-C4 -77°; C4-C5-N6-O7 -96°; C1-C2-C13-S14 68°; C2-C13-S14-N15 47°; C13-S14-N15-H38 -110° | 2.81 |

C[C@@H](C1CC1)[C@@]12CCC[C@@H]1[C@@H](CCO)CC2:

| conformer | shape | relative energy (kcal/mol) |
| --- | --- | --- |
| 1 | C1-C2-C3-C4 -74°; C1-C2-C6-C7 54°; C10-C11-C12-C13 -61°; C11-C12-C13-O14 -61°; C12-C13-O14-H38 -176° | 0.00 |
| 2 | C1-C2-C3-C4 30°; C1-C2-C6-C7 54°; C10-C11-C12-C13 -61°; C11-C12-C13-O14 -61°; C12-C13-O14-H38 -176° | 1.31 |
| 3 | C1-C2-C3-C4 -70°; C1-C2-C6-C7 -61°; C10-C11-C12-C13 -172°; C11-C12-C13-O14 -71°; C12-C13-O14-H38 -177° | 1.46 |
| 4 | C1-C2-C3-C4 29°; C1-C2-C6-C7 55°; C10-C11-C12-C13 -177°; C11-C12-C13-O14 180°; C12-C13-O14-H38 -59° | 1.68 |
| 5 | C1-C2-C3-C4 -69°; C1-C2-C6-C7 -60°; C10-C11-C12-C13 -65°; C11-C12-C13-O14 74°; C12-C13-O14-H38 180° | 1.71 |